## Enthalpies of isomers (calculated, gas phase, 298.15 K)

### C10H14N4O5Si (±0.013 eV)

isomer: relative enthalpy (eV)
- C[C@@](O)(C#N)[C@H](C(=O)c1nnc([N+](=O)[O-])o1)[Si](C)(C)C: 0.000
- C[C@@](O)(C#N)[C@@H](C(=O)c1nnc([N+](=O)[O-])o1)[Si](C)(C)C: 0.036

### C8H14O2 (±0.009 eV)

- C=C[C@@H](CO)OC/C=C/C: 0.000
- C=C[C@@H](CO)OC/C=C\C: 0.088

### C14H24N2O2 (±0.012 eV)

- O=C(OC1CC1)[C@@H]1CCC[C@@H]2NCNC[C@H]2CC1: 0.000
- O=C(OC1CC1)[C@@H]1CCC[C@H]2NCNC[C@@H]2CC1: 0.006
- O=C(OC1CC1)[C@@H]1CCC[C@@H]2NCNC[C@@H]2CC1: 0.013
- O=C(OC1CC1)[C@@H]1CCC[C@H]2NCNC[C@H]2CC1: 0.031

### C12H12O (±0.02 eV)

- C=CCC(=O)/C=C/c1ccccc1: 0.000
- COc1ccc(C2C=CC=C2)cc1: 0.284
- CC(=O)CC=C=Cc1ccccc1: 0.415
- C#CCc1cccc(CC(C)=O)c1: 0.566

### C19H24N2O3 (±0.015 eV)

- CC(=O)[C@@]1(CO)CCc2c(/C=C/[C@@H]3CCNC3)cc(C(N)=O)cc21: 0.000
- CC(=O)[C@@]1(CO)CCc2c(/C=C/[C@H]3CCNC3)cc(C(N)=O)cc21: 0.001
- CC(=O)[C@@]1(CO)CCc2c(/C=C\[C@H]3CCNC3)cc(C(N)=O)cc21: 0.013
- CC(=O)[C@@]1(CO)CCc2c(/C=C\[C@@H]3CCNC3)cc(C(N)=O)cc21: 0.059

### C5H5F3N2 (±0.02 eV)

- Cc1nc(C(F)(F)F)c[nH]1: 0.000
- Nc1cccn1C(F)(F)F: 0.594
- N#CCCC(=N)C(F)(F)F: 0.821
- N#CC[N@@]1C[C@@H]1C(F)(F)F: 1.817